Bond dissociation enthalpy by substituent (calculated, isolated molecules, 298.15 K, ±0.5 kcal/mol)

| substituent | molecule | product | bond dissociation enthalpy (kcal/mol) |
| --- | --- | --- | --- |
| phenyl | CC(C)(C)CC(N)Cc1ccccc1 | CC(C)(C)C[CH]N + [CH2]c1ccccc1 | 69.7 |
| ethynyl | C#CCC(N)CC(C)(C)C | C#C[CH2] + CC(C)(C)C[CH]N | 71.1 |
| mercapto | CC(C)(C)CC(N)CS | CC(C)(C)C[CH]N + [CH2]S | 75.3 |
| cyano | CC(C)(C)CC(N)CC#N | CC(C)(C)C[CH]N + [CH2]C#N | 75.7 |
| acetyl | CC(=O)CC(N)CC(C)(C)C | [CH2]C(C)=O + CC(C)(C)C[CH]N | 76.0 |
| methyl | CCC(N)CC(C)(C)C | [CH2]C + CC(C)(C)C[CH]N | 79.7 |
| carbamoyl | CC(C)(C)CC(N)CC(N)=O | CC(C)(C)C[CH]N + [CH2]C(N)=O | 79.9 |
| hydroxy | CC(C)(C)CC(N)CO | CC(C)(C)C[CH]N + [CH2]O | 80.3 |

| substituent | molecule | product | bond dissociation enthalpy (kcal/mol) |
| --- | --- | --- | --- |
| propargyl | C#CCCSCC#CC | C#CCCS[CH]C#CC + [H] | 81.9 |
| chloromethyl | CC#CCSCCCl | CC#C[CH]SCCCl + [H] | 82.0 |
| methyl | CC#CCSCC | CC#C[CH]SCC + [H] | 82.3 |
| H | CC#CCSC | CC#C[CH]SC + [H] | 82.4 |
| methoxymethyl | CC#CCSCCOC | CC#C[CH]SCCOC + [H] | 83.9 |
| 4-(trifluoromethyl)phenyl | CC#CCSCc1ccc(C(F)(F)F)cc1 | CC#C[CH]SCc1ccc(C(F)(F)F)cc1 + [H] | 84.4 |
| 4-cyanophenyl | CC#CCSCc1ccc(C#N)cc1 | CC#C[CH]SCc1ccc(C#N)cc1 + [H] | 84.4 |
| hydroxy | CC#CCSCO | CC#C[CH]SCO + [H] | 84.7 |

| substituent | molecule | product | bond dissociation enthalpy (kcal/mol) |
| --- | --- | --- | --- |
| hydroxy | C=C(C)C(=N)CO | C=C(C)C(=N)[CH]O + [H] | 81.2 |
| propynyl | C=C(C)C(=N)CC#CC | C=C(C)C(=N)[CH]C#CC + [H] | 83.7 |
| methoxy | C=C(C)C(=N)COC | C=C(C)C(=N)[CH]OC + [H] | 85.9 |
| acetoxy | C=C(C)C(=N)COC(C)=O | C=C(C)C(=N)[CH]OC(C)=O + [H] | 88.9 |
| carbamoyl | C=C(C)C(=N)CC(N)=O | C=C(C)C(=N)[CH]C(N)=O + [H] | 89.5 |
| aminomethyl | C=C(C)C(=N)CCN | C=C(C)C(=N)[CH]CN + [H] | 92.0 |
| H | C=C(C)C(C)=N | [CH2]C(=N)C(=C)C + [H] | 94.4 |